Reaction thermochemistry, computed (gas phase, 298.15 K, ±0.03 eV)

reaction: ΔH (eV) | ΔG (eV)
C=CC1CC(N(C)C)OC1=O + water, O = CC(O)C1CC(N(C)C)OC1=O: -0.702 | -0.192
C=CC1CC(N(C)C)OC1=O + hydrogen, [H][H] = CCC1CC(N(C)C)OC1=O: -1.349 | -1.002
C=CC1CC(N(C)C)OC1=O + water, O = CN(C)C1CC(CCO)C(=O)O1: -0.482 | 0.024
C=CC1CC(N(C)C)OC1=O + hydrogen bromide, Br = CN(C)C1CC(CCBr)C(=O)O1: -0.801 | -0.320
C=CC1CC(N(C)C)OC1=O + hydrogen chloride, Cl = CC(Cl)C1CC(N(C)C)OC1=O: -0.792 | -0.318
C=CC1CC(N(C)C)OC1=O + methane, C = ethylene, C=C + CC1CC(N(C)C)OC1=O: 0.172 | 0.127
C=CC1CC(N(C)C)OC1=O + hydrogen chloride, Cl = CN(C)C1CC(CCCl)C(=O)O1: -0.694 | -0.242
C=CC1CC(N(C)C)OC1=O + bromine, BrBr = CN(C)C1CC(C(Br)CBr)C(=O)O1: -1.313 | -0.797
C=CC1CC(N)C(=O)O1 + chlorine, ClCl = C=CC1CC(N)(Cl)C(=O)O1 + hydrogen chloride, Cl: -1.456 | -1.412
C=CC1CC(N)C(=O)O1 + methane, C = ethylene, C=C + CC1CC(N)C(=O)O1: 0.143 | 0.112
C=CC1CC(N)C(=O)O1 + hydrogen chloride, Cl = CC(Cl)C1CC(N)C(=O)O1: -0.791 | -0.320
C=CC1CC(N)C(=O)O1 + water, O = NC1CC(CCO)OC1=O: -0.454 | 0.049
C=CC1CC(N)C(=O)O1 + hydrogen bromide, Br = NC1CC(CCBr)OC1=O: -0.804 | -0.330
C=CC1CC(N)C(=O)O1 + hydrogen bromide, Br = CC(Br)C1CC(N)C(=O)O1: -0.875 | -0.401
C=CC1CC(N)C(=O)O1 + hydrogen chloride, Cl = NC1CC(CCCl)OC1=O: -0.708 | -0.235
C=CC1CC(N)C(=O)O1 + 1,3-butadiene, C=CC=C = NC1CC(C2CC=CCC2)OC1=O: -1.798 | -1.153